**Conformers (computed, isolated molecules, atoms numbered as in the SMILES, hydrogens last, from a machine-learned potential, ±0.004 eV)**

**Br[C@H](CC[C@@H]1CO1)[C@@H]1CO1**

conformer	shape	energy above the lowest (eV)
1	Br1-C2-C3-C4 66°; C2-C3-C4-C5 178°; C3-C4-C5-C6 141°; Br1-C2-C8-C9 -92°	0.000
2	Br1-C2-C3-C4 179°; C2-C3-C4-C5 -177°; C3-C4-C5-C6 144°; Br1-C2-C8-C9 -86°	0.010
3	Br1-C2-C3-C4 170°; C2-C3-C4-C5 -74°; C3-C4-C5-C6 142°; Br1-C2-C8-C9 -93°	0.016
4	Br1-C2-C3-C4 67°; C2-C3-C4-C5 -180°; C3-C4-C5-C6 -93°; Br1-C2-C8-C9 -93°	0.020
5	Br1-C2-C3-C4 178°; C2-C3-C4-C5 -177°; C3-C4-C5-C6 -93°; Br1-C2-C8-C9 -86°	0.040

**Br[C@H](CCOc1ccccc1)[C@H]1CO1**

conformer	shape	energy above the lowest (eV)
1	Br1-C2-C3-C4 67°; C2-C3-C4-O5 61°; C3-C4-O5-C6 -179°; C4-O5-C6-C7 0°; Br1-C2-C12-C13 -145°	0.000
2	Br1-C2-C3-C4 179°; C2-C3-C4-O5 -56°; C3-C4-O5-C6 177°; C4-O5-C6-C7 4°; Br1-C2-C12-C13 -145°	0.004
3	Br1-C2-C3-C4 65°; C2-C3-C4-O5 60°; C3-C4-O5-C6 -180°; C4-O5-C6-C7 1°; Br1-C2-C12-C13 -16°	0.031
4	Br1-C2-C3-C4 175°; C2-C3-C4-O5 76°; C3-C4-O5-C6 -172°; C4-O5-C6-C7 173°; Br1-C2-C12-C13 -142°	0.043

**Br[C@H](CCOc1ccccc1)[C@@H]1CO1**

conformer	shape	energy above the lowest (eV)
1	Br1-C2-C3-C4 173°; C2-C3-C4-O5 -64°; C3-C4-O5-C6 -179°; C4-O5-C6-C7 -1°; Br1-C2-C12-C13 -91°	0.000
2	Br1-C2-C3-C4 67°; C2-C3-C4-O5 177°; C3-C4-O5-C6 179°; C4-O5-C6-C7 2°; Br1-C2-C12-C13 -93°	0.021
3	Br1-C2-C3-C4 69°; C2-C3-C4-O5 -178°; C3-C4-O5-C6 80°; C4-O5-C6-C7 -179°; Br1-C2-C12-C13 -93°	0.040
4	Br1-C2-C3-C4 -177°; C2-C3-C4-O5 79°; C3-C4-O5-C6 -171°; C4-O5-C6-C7 -9°; Br1-C2-C12-C13 -84°	0.051

**Br[C@H](CCOc1ccccc1)c1cccs1**

conformer	shape	energy above the lowest (eV)
1	Br1-C2-C3-C4 178°; C2-C3-C4-O5 -60°; C3-C4-O5-C6 178°; C4-O5-C6-C7 -1°; Br1-C2-C12-C13 -114°	0.000
2	Br1-C2-C3-C4 176°; C2-C3-C4-O5 -60°; C3-C4-O5-C6 179°; C4-O5-C6-C7 2°; Br1-C2-C12-C13 -113°	0.000
3	Br1-C2-C3-C4 64°; C2-C3-C4-O5 60°; C3-C4-O5-C6 -179°; C4-O5-C6-C7 -179°; Br1-C2-C12-C13 -104°	0.013
4	Br1-C2-C3-C4 178°; C2-C3-C4-O5 -59°; C3-C4-O5-C6 175°; C4-O5-C6-C7 2°; Br1-C2-C12-C13 61°	0.030
5	Br1-C2-C3-C4 65°; C2-C3-C4-O5 59°; C3-C4-O5-C6 -177°; C4-O5-C6-C7 178°; Br1-C2-C12-C13 92°	0.034

**Br[C@H](CCc1ccccc1)[C@@H]1CO1**

conformer	shape	energy above the lowest (eV)
1	Br1-C2-C3-C4 65°; C2-C3-C4-C5 57°; C3-C4-C5-C6 73°; Br1-C2-C11-C12 -94°	0.000
2	Br1-C2-C3-C4 67°; C2-C3-C4-C5 -179°; C3-C4-C5-C6 -85°; Br1-C2-C11-C12 -92°	0.044
3	Br1-C2-C3-C4 176°; C2-C3-C4-C5 -179°; C3-C4-C5-C6 -91°; Br1-C2-C11-C12 -86°	0.064
4	Br1-C2-C3-C4 -54°; C2-C3-C4-C5 -62°; C3-C4-C5-C6 -60°; Br1-C2-C11-C12 -96°	0.075
5	Br1-C2-C3-C4 62°; C2-C3-C4-C5 60°; C3-C4-C5-C6 -99°; Br1-C2-C11-C12 154°	0.083

**Br[C@H](CCc1ccco1)C1CCC1**

conformer	shape	energy above the lowest (eV)
1	Br1-C2-C3-C4 65°; C2-C3-C4-C5 59°; C3-C4-C5-C6 -114°; Br1-C2-C10-C11 -64°	0.000
2	Br1-C2-C3-C4 67°; C2-C3-C4-C5 59°; C3-C4-C5-C6 -115°; Br1-C2-C10-C11 -163°	0.045
3	Br1-C2-C3-C4 63°; C2-C3-C4-C5 58°; C3-C4-C5-C6 -113°; Br1-C2-C10-C11 58°	0.045
4	Br1-C2-C3-C4 64°; C2-C3-C4-C5 174°; C3-C4-C5-C6 114°; Br1-C2-C10-C11 -170°	0.048
5	Br1-C2-C3-C4 -66°; C2-C3-C4-C5 -79°; C3-C4-C5-C6 123°; Br1-C2-C10-C11 -69°	0.059